**Conformers, calculated (gas phase, atoms numbered as in the SMILES, hydrogens last, machine-learned potential, ±0.4 kJ/mol)**

**O=C(O[C@H]1CC[C@@H]2COCC[C@@H]21)c1ccccc1**

conformer: shape, ΔE (kJ/mol)
1: O1-C2-O3-C4 -1°; C2-O3-C4-C5 166°; O1-C2-C13-C14 180°; C6 on C7 axial; C4 on C12 equatorial, 0.00
2: O1-C2-O3-C4 0°; C2-O3-C4-C5 82°; O1-C2-C13-C14 3°; C6 on C7 axial; C4 on C12 equatorial, 1.47
3: O1-C2-O3-C4 0°; C2-O3-C4-C5 147°; O1-C2-C13-C14 -179°; C6 on C7 equatorial; C4 on C12 axial, 5.38

**COC(=O)c1ccccc1OC(=O)c1ccccc1**

1: C1-O2-C3-O4 -4°; O2-C3-C5-C6 166°; C9-C10-O11-C12 115°; C10-O11-C12-O13 -9°; O11-C12-C14-C15 172°, 0.00
2: C1-O2-C3-O4 3°; O2-C3-C5-C6 -173°; C9-C10-O11-C12 -110°; C10-O11-C12-O13 9°; O11-C12-C14-C15 9°, 0.24
3: C1-O2-C3-O4 0°; O2-C3-C5-C6 -9°; C9-C10-O11-C12 114°; C10-O11-C12-O13 -8°; O11-C12-C14-C15 -7°, 1.27
4: C1-O2-C3-O4 -1°; O2-C3-C5-C6 -5°; C9-C10-O11-C12 -107°; C10-O11-C12-O13 10°; O11-C12-C14-C15 -171°, 1.68

**CC(=O)N[C@H]1O[C@H]1CCO**

1: C1-C2-N4-C5 -174°; C2-N4-C5-O6 124°; O6-C7-C8-C9 -15°; C7-C8-C9-O10 64°; C8-C9-O10-H21 -75°; hydrogen bond N4-H···O10 2.15 Å; hydrogen bond O10-H···O6 2.10 Å, 0.00
2: C1-C2-N4-C5 -178°; C2-N4-C5-O6 -139°; O6-C7-C8-C9 -174°; C7-C8-C9-O10 -45°; C8-C9-O10-H21 -41°; hydrogen bond O10-H···O3 1.87 Å, 2.54
3: C1-C2-N4-C5 176°; C2-N4-C5-O6 99°; O6-C7-C8-C9 156°; C7-C8-C9-O10 -71°; C8-C9-O10-H21 175°; hydrogen bond N4-H···O10 2.09 Å, 4.36
4: C1-C2-N4-C5 -3°; C2-N4-C5-O6 78°; O6-C7-C8-C9 158°; C7-C8-C9-O10 -66°; C8-C9-O10-H21 -177°; hydrogen bond N4-H···O10 2.13 Å, 6.44
5: C1-C2-N4-C5 10°; C2-N4-C5-O6 78°; O6-C7-C8-C9 44°; C7-C8-C9-O10 85°; C8-C9-O10-H21 -177°; hydrogen bond N4-H···O10 1.88 Å, 9.48

**O[C@H](c1ccncc1)[C@H]1CCN(C[C@@H]2CCCCCS2)[C@@H]1Cl**

1: H23-O1-C2-C3 92°; O1-C2-C3-C4 178°; O1-C2-C9-C10 -48°; C11-N12-C13-C14 178°; N12-C13-C14-C15 -60°; hydrogen bond O1-H···N12 2.00 Å, 0.00
2: H23-O1-C2-C3 -60°; O1-C2-C3-C4 134°; O1-C2-C9-C10 -176°; C11-N12-C13-C14 65°; N12-C13-C14-C15 176°, 3.87
3: H23-O1-C2-C3 71°; O1-C2-C3-C4 22°; O1-C2-C9-C10 -45°; C11-N12-C13-C14 162°; N12-C13-C14-C15 77°; hydrogen bond O1-H···N12 2.28 Å, 4.01
4: H23-O1-C2-C3 -54°; O1-C2-C3-C4 131°; O1-C2-C9-C10 -176°; C11-N12-C13-C14 -53°; N12-C13-C14-C15 -149°, 11.79
5: H23-O1-C2-C3 -57°; O1-C2-C3-C4 -47°; O1-C2-C9-C10 -174°; C11-N12-C13-C14 116°; N12-C13-C14-C15 65°, 16.41

**COC(=O)ON[C@H]1C[C@H]1C(C)=O**

1: C1-O2-C3-O4 0°; O2-C3-O5-N6 -173°; C3-O5-N6-C7 -86°; O5-N6-C7-C8 -140°; C8-C9-C10-C11 -163°; hydrogen bond N6-H···O12 2.13 Å, 0.00
2: C1-O2-C3-O4 0°; O2-C3-O5-N6 -9°; C3-O5-N6-C7 177°; O5-N6-C7-C8 -141°; C8-C9-C10-C11 -165°; hydrogen bond N6-H···O12 2.12 Å, 7.63
3: C1-O2-C3-O4 0°; O2-C3-O5-N6 172°; C3-O5-N6-C7 84°; O5-N6-C7-C8 68°; C8-C9-C10-C11 -149°; hydrogen bond N6-H···O12 2.03 Å, 7.76
4: C1-O2-C3-O4 -1°; O2-C3-O5-N6 179°; C3-O5-N6-C7 -97°; O5-N6-C7-C8 85°; C8-C9-C10-C11 -147°; hydrogen bond N6-H···O12 2.11 Å, 7.95

**NS(=O)(=O)c1cc2ccccc2cc1O**

1: H16-N1-S2-O3 -49°; N1-S2-C5-C6 -103°; C13-C14-O15-H24 -157°; hydrogen bond O15-H···O4 1.86 Å, 0.00
2: H16-N1-S2-O3 115°; N1-S2-C5-C6 -102°; C13-C14-O15-H24 -163°; hydrogen bond O15-H···O4 1.86 Å, 3.44
3: H16-N1-S2-O3 30°; N1-S2-C5-C6 136°; C13-C14-O15-H24 -161°, 12.47
4: H16-N1-S2-O3 149°; N1-S2-C5-C6 -124°; C13-C14-O15-H24 -3°, 20.10